# Calculated geometry (isolated molecules, Å, at the energy minimum)

## O=C(C[C@H]1CO1)c1ccc(Cl)cc1, C10H9ClO2

22
O=C(C[C@H]1CO1)c1ccc(Cl)cc1 C10H9ClO2
H -2.002 2.736 -1.884
O -1.585 0.652 -1.931
H -3.393 1.660 -2.417
H -3.003 0.173 -0.437
H 2.701 -2.732 1.956
C 0.465 -0.441 0.804
C -0.817 0.185 1.232
O -1.429 -0.244 2.191
H 2.759 -0.520 -1.704
C -2.246 0.907 -0.688
C 1.049 -1.388 1.651
Cl 4.329 -2.441 -0.342
H -1.997 1.921 1.161
C 2.239 -2.004 1.307
H 0.550 -1.628 2.579
C -1.380 1.363 0.457
H -0.595 2.014 0.075
C 2.843 -1.674 0.096
C 2.276 -0.747 -0.766
C 1.086 -0.127 -0.405
C -2.480 1.766 -1.846
H 0.628 0.572 -1.090

Rotational constants (GHz): 1.485, 0.346, 0.289

## O=C(CCCO)[N+](=O)[O-], C4H7NO4

16
O=C(CCCO)[N+](=O)[O-] C4H7NO4
O 2.100 -1.175 0.608
C -0.543 -1.134 -0.127
O 0.438 -0.646 -2.286
C -0.916 1.284 0.488
H -1.451 -1.241 -0.720
H 0.219 2.395 -0.673
C -0.753 -0.126 1.005
H -1.643 -0.419 1.562
H -1.148 1.966 1.309
H -1.727 1.334 -0.245
O 0.327 1.626 -0.113
H -0.287 -2.105 0.295
N 1.955 -0.678 -0.502
H 0.093 -0.155 1.689
C 0.528 -0.776 -1.114
O 2.809 -0.149 -1.176

Rotational constants (GHz): 2.317, 1.317, 1.301